**Calculated reaction thermochemistry (isolated molecules, 298.15 K, ±0.7 kcal/mol)**

reaction: type; ΔH (kcal/mol)
- Clc1nsc2cnncc12 + hydrogen chloride (Cl) ⇌ c1nncc2sncc12 + chlorine (ClCl): reverse of the chlorination of the aromatic ring; 28.3
- CSc1nc([N+](=O)[O-])nnc1C + water (O) ⇌ CSc1ncnnc1C + nitric acid (O[N+](=O)[O-]): reverse of the nitration of the aromatic ring with nitric acid; 23.0